Vibrations, computed (isolated molecules, harmonic):

CC(=O)[C@@H]1C=C[C@H](C(C)=O)C=C1, C10H12O2:

Vibrational wavenumbers, cm⁻¹: 36, 46, 66, 115, 137, 154, 158, 202, 269, 319, 366, 415, 446, 526, 554, 576, 598, 609, 622, 699, 752, 833, 866, 916, 925, 954, 994, 997, 1000, 1007, 1021, 1036, 1065, 1119, 1186, 1192, 1216, 1232, 1270, 1290, 1352, 1367, 1396, 1400, 1403, 1442, 1466, 1472, 1483, 1486, 1683, 1726, 1769, 1776, 3005, 3044, 3046, 3048, 3115, 3118, 3160, 3162, 3166, 3166, 3182, 3185
Zero-point energy: 123.5 kcal/mol
Entropy at 298.15 K (vibrations below 60 cm^-1 counted as 60): 457.5 J/(mol K)
Rotational constants (GHz): 1.747, 0.624, 0.588

C=CC[C@H]1NC(=O)[C@H]1C1CC1, C9H13NO:

Vibrational wavenumbers, cm⁻¹: 51, 68, 85, 97, 132, 156, 219, 306, 352, 397, 424, 430, 519, 533, 636, 714, 774, 784, 808, 844, 876, 913, 930, 938, 943, 971, 1001, 1025, 1056, 1066, 1090, 1097, 1127, 1144, 1159, 1199, 1208, 1214, 1237, 1250, 1277, 1320, 1334, 1347, 1391, 1409, 1415, 1458, 1473, 1484, 1517, 1693, 1839, 3035, 3040, 3075, 3105, 3138, 3142, 3146, 3148, 3153, 3230, 3236, 3247, 3621
Zero-point energy: 128.7 kcal/mol
Entropy at 298.15 K (vibrations below 60 cm^-1 counted as 60): 436.8 J/(mol K)
Rotational constants (GHz): 1.815, 0.761, 0.643

CN(C)c1ccc(N(C)C)nc1, C9H15N3:

Vibrational wavenumbers, cm⁻¹: 50, 64, 82, 141, 166, 170, 198, 219, 273, 292, 316, 328, 409, 434, 442, 457, 513, 528, 562, 648, 680, 768, 810, 828, 922, 965, 973, 983, 1030, 1078, 1086, 1122, 1131, 1161, 1172, 1179, 1196, 1214, 1229, 1267, 1303, 1359, 1361, 1397, 1430, 1444, 1448, 1475, 1478, 1493, 1495, 1503, 1506, 1509, 1512, 1524, 1531, 1555, 1602, 1664, 2958, 2966, 2980, 2993, 3085, 3086, 3091, 3102, 3132, 3135, 3146, 3169, 3189, 3193, 3223
Zero-point energy: 147.4 kcal/mol
Entropy at 298.15 K (vibrations below 60 cm^-1 counted as 60): 459.7 J/(mol K)
Rotational constants (GHz): 2.580, 0.484, 0.420

COC(=O)CC(=O)/C=C(\O)P(C)C, C8H13O4P:

Vibrational wavenumbers, cm⁻¹: 13, 18, 30, 64, 108, 127, 137, 157, 182, 189, 204, 233, 246, 280, 291, 314, 392, 417, 444, 533, 587, 652, 681, 691, 725, 781, 825, 840, 858, 888, 890, 913, 917, 937, 976, 980, 1057, 1145, 1151, 1186, 1214, 1226, 1285, 1314, 1327, 1338, 1390, 1436, 1463, 1464, 1472, 1476, 1480, 1486, 1497, 1508, 1617, 1677, 1795, 3038, 3040, 3068, 3085, 3128, 3129, 3137, 3139, 3151, 3160, 3185, 3219, 3246
Zero-point energy: 129.0 kcal/mol
Entropy at 298.15 K (vibrations below 60 cm^-1 counted as 60): 524.7 J/(mol K)
Rotational constants (GHz): 1.198, 0.331, 0.301

O=C(O)[C@H]1CC[C@H](c2ccc(Cl)cc2)C1, C12H13ClO2:

Vibrational wavenumbers, cm⁻¹: 19, 32, 46, 54, 98, 155, 207, 225, 253, 290, 338, 363, 416, 418, 494, 499, 532, 608, 623, 640, 652, 723, 732, 751, 807, 828, 840, 844, 871, 927, 945, 959, 969, 982, 1009, 1019, 1034, 1099, 1108, 1121, 1121, 1161, 1171, 1198, 1198, 1228, 1268, 1285, 1295, 1300, 1311, 1321, 1338, 1345, 1351, 1395, 1424, 1446, 1485, 1495, 1510, 1533, 1621, 1647, 1811, 3033, 3044, 3055, 3058, 3094, 3106, 3124, 3127, 3176, 3179, 3210, 3211, 3767
Zero-point energy: 142.9 kcal/mol
Entropy at 298.15 K (vibrations below 60 cm^-1 counted as 60): 489.8 J/(mol K)
Rotational constants (GHz): 1.893, 0.193, 0.186

C=C[C@H](OC(=O)Cc1ccc(OC)cc1)C(F)F, C13H14F2O3:

Vibrational wavenumbers, cm⁻¹: 9, 18, 20, 58, 65, 67, 81, 104, 145, 165, 211, 235, 255, 265, 298, 344, 361, 384, 395, 423, 431, 473, 520, 537, 572, 616, 645, 662, 711, 736, 781, 806, 825, 840, 871, 895, 929, 948, 962, 970, 976, 1004, 1018, 1032, 1065, 1082, 1124, 1128, 1153, 1172, 1183, 1197, 1213, 1219, 1226, 1276, 1295, 1314, 1322, 1337, 1342, 1349, 1356, 1405, 1419, 1456, 1474, 1480, 1482, 1507, 1518, 1554, 1631, 1664, 1701, 1794, 3022, 3081, 3091, 3108, 3119, 3145, 3152, 3160, 3180, 3183, 3189, 3208, 3222, 3246
Zero-point energy: 157.5 kcal/mol
Entropy at 298.15 K (vibrations below 60 cm^-1 counted as 60): 571.7 J/(mol K)
Rotational constants (GHz): 0.766, 0.205, 0.186